**Computed enthalpies of isomers (gas phase, 298.15 K)**

**C10H16O (±0.9 kJ/mol)**

isomer	enthalpy above the lowest of these (kJ/mol)
OC[C@@H]1CCC=C[C@H]1C1CC1	0.0
OC[C@@H]1CCC=C[C@@H]1C1CC1	3.6

**C11H17BrN8OS (±1.3 kJ/mol)**

isomer	enthalpy above the lowest of these (kJ/mol)
NC[C@@H](CBr)NN[C@H](Cc1cccnc1NO)c1nnsn1	0.0
NC[C@@H](CBr)NN[C@@H](Cc1cccnc1NO)c1nnsn1	20.0

**C13H13NO2 (±1.1 kJ/mol)**

isomer	enthalpy above the lowest of these (kJ/mol)
N#CCC(=O)/C=C/[C@@H](O)Cc1ccccc1	0.0
N#CCC(=O)/C=C\[C@@H](O)Cc1ccccc1	3.2

**C10H14O (±2 kJ/mol)**

isomer	enthalpy above the lowest of these (kJ/mol)
CCCCc1cccc(O)c1	0.0
C[C@@H](O)CCc1ccccc1	5.9
Cc1cccc(CCCO)c1	13.1
CCCCOc1ccccc1	43.0
C=CC/C=C/C(=O)CCC=C	190.9
C=C(C)/C=C(/C(C)=O)C1CC1	194.3
C=C/C=C/C=C/C=C/COC	249.9
C#CC/C=C/[C@@H](C=O)C(C)C	258.1
C=C(CC)CO/C=C/C#CC	303.3
C#CC[C@@H]1C[C@@H]1/C=C\CCO	330.2
C#CC/C(=C\CCO)C1CC1	337.8
C1=C([C@@H]2CO2)C[C@H]1C1CCC1	350.8